Computed deprotonation enthalpies (isolated molecules, 298.15 K, machine-learned potential, ±0.5 kcal/mol)

CSc1c[nH]c(C(N)=O)n1:

ion formed: atom, deprotonation enthalpy (kcal/mol)
CSc1c[n-]c(C(N)=O)n1: N, 337.5
CSc1c[nH]c(C([NH-])=O)n1: N, 353.3

CSc1c[nH]c(C)n1:

CSc1c[n-]c(C)n1: N, 343.8

CSc1c[nH]c(CN)n1:

CSc1c[n-]c(CN)n1: N, 341.6